Conformers (calculated, isolated molecules, atoms numbered as in the SMILES, hydrogens last, machine-learned potential, ±0.4 kJ/mol)

CC(=O)NCOC(=O)[C@@H](C)O

{"conformer": "1", "shape": "C1-C2-N4-C5 -174°; C2-N4-C5-O6 89°; N4-C5-O6-C7 68°; C5-O6-C7-O8 0°; O6-C7-C9-C10 62°; hydrogen bond O11-H···O8 2.06 Å", "relative_energy_kj_per_mol": 0.00}
{"conformer": "2", "shape": "C1-C2-N4-C5 -175°; C2-N4-C5-O6 89°; N4-C5-O6-C7 69°; C5-O6-C7-O8 -1°; O6-C7-C9-C10 -146°", "relative_energy_kj_per_mol": 8.26}
{"conformer": "3", "shape": "C1-C2-N4-C5 15°; C2-N4-C5-O6 74°; N4-C5-O6-C7 72°; C5-O6-C7-O8 2°; O6-C7-C9-C10 65°; hydrogen bond O11-H···O8 2.07 Å", "relative_energy_kj_per_mol": 9.00}
{"conformer": "4", "shape": "C1-C2-N4-C5 175°; C2-N4-C5-O6 -86°; N4-C5-O6-C7 174°; C5-O6-C7-O8 3°; O6-C7-C9-C10 64°; hydrogen bond O11-H···O8 2.05 Å", "relative_energy_kj_per_mol": 10.56}
{"conformer": "5", "shape": "C1-C2-N4-C5 -14°; C2-N4-C5-O6 -75°; N4-C5-O6-C7 176°; C5-O6-C7-O8 1°; O6-C7-C9-C10 61°; hydrogen bond O11-H···O8 2.06 Å", "relative_energy_kj_per_mol": 15.76}

C=C(/C=C/C=O)c1cccs1

{"conformer": "1", "shape": "C1-C2-C3-C4 -171°; C3-C4-C5-O6 -180°; C1-C2-C7-C8 46°", "relative_energy_kj_per_mol": 0.00}
{"conformer": "2", "shape": "C1-C2-C3-C4 36°; C3-C4-C5-O6 178°; C1-C2-C7-C8 -161°", "relative_energy_kj_per_mol": 2.77}
{"conformer": "3", "shape": "C1-C2-C3-C4 34°; C3-C4-C5-O6 179°; C1-C2-C7-C8 28°", "relative_energy_kj_per_mol": 5.84}
{"conformer": "4", "shape": "C1-C2-C3-C4 -170°; C3-C4-C5-O6 1°; C1-C2-C7-C8 47°", "relative_energy_kj_per_mol": 6.75}
{"conformer": "5", "shape": "C1-C2-C3-C4 30°; C3-C4-C5-O6 179°; C1-C2-C7-C8 -28°", "relative_energy_kj_per_mol": 8.73}